**Bonds broken and formed, calculated (gas phase, 298.15 K, bond dissociation enthalpies in kJ/mol, machine-learned potential, ±2 kJ/mol)**

NCC1CC(=O)N(Cl)C1 + ClCl → NCC1CC(=O)N(Cl)C1Cl + Cl; broken C-H in NCC1CC(=O)N(Cl)C1 396.7, Cl-Cl in ClCl 242.0; formed C-Cl in NCC1CC(=O)N(Cl)C1Cl 342.2, H-Cl in Cl 431.1; ΔH 638.7 - 773.3 = -134.6 kJ/mol

CCC1CCC(N)C1 + Br → CC(Br)C1CCC(N)C1 + [H][H]; broken C-H in CCC1CCC(N)C1 413.0, Br-H in Br 364.7; formed C-Br in CC(Br)C1CCC(N)C1 304.2, H-H in [H][H] 435.4; ΔH 777.7 - 739.6 = 38.1 kJ/mol

CN(CCO)C(=O)CF + O → OCF + CN(C=O)CCO; broken C-C in CN(CCO)C(=O)CF 357.0, O-H in O 496.4; formed C-O in OCF 431.5, C-H in CN(C=O)CCO 398.6; ΔH 853.4 - 830.1 = 23.3 kJ/mol